Calculated enthalpies of homolysis (gas phase, 298.15 K, ±2 kJ/mol)

CCC(=O)OCC(F)(F)F:

bond	radicals formed	enthalpy of homolysis (kJ/mol)
C-C	[CH3] + [CH2]C(=O)OCC(F)(F)F	364
C-C	[CH2]C + O=[C]OCC(F)(F)F	399
C-O	CC[C]=O + [O]CC(F)(F)F	419
C-O	CCC([O])=O + [CH2]C(F)(F)F	368
C-C	[CH2]OC(=O)CC + F[C](F)F	404
C-F	CCC(=O)OC[C](F)F + [F]	531
C-H	[CH2]CC(=O)OCC(F)(F)F + [H]	427
C-H	C[CH]C(=O)OCC(F)(F)F + [H]	392
C-H	CCC(=O)O[CH]C(F)(F)F + [H]	417

CCC(=O)OCC(N)=O:

bond	radicals formed	enthalpy of homolysis (kJ/mol)
C-C	[CH3] + [CH2]C(=O)OCC(N)=O	363
C-C	[CH2]C + NC(=O)CO[C]=O	394
C-O	CC[C]=O + NC(=O)C[O]	410
C-O	CCC([O])=O + [CH2]C(N)=O	355
C-C	[CH2]OC(=O)CC + N[C]=O	359
C-N	CCC(=O)OC[C]=O + [NH2]	418
C-H	[CH2]CC(=O)OCC(N)=O + [H]	427
C-H	C[CH]C(=O)OCC(N)=O + [H]	392
C-H	CCC(=O)O[CH]C(N)=O + [H]	388
N-H	CCC(=O)OCC([NH])=O + [H]	474

CCC(=O)OCCCl:

bond	radicals formed	enthalpy of homolysis (kJ/mol)
C-C	[CH3] + [CH2]C(=O)OCCCl	363
C-C	[CH2]C + O=[C]OCCCl	394
C-O	CC[C]=O + [O]CCCl	417
C-O	CCC([O])=O + [CH2]CCl	369
C-C	[CH2]OC(=O)CC + [CH2]Cl	366
C-Cl	[CH2]COC(=O)CC + [Cl]	355
C-H	[CH2]CC(=O)OCCCl + [H]	426
C-H	C[CH]C(=O)OCCCl + [H]	391
C-H	CCC(=O)O[CH]CCl + [H]	403
C-H	CCC(=O)OC[CH]Cl + [H]	408

CCC(=O)OCCN:

bond	radicals formed	enthalpy of homolysis (kJ/mol)
C-C	[CH3] + [CH2]C(=O)OCCN	363
C-C	[CH2]C + NCCO[C]=O	390
C-O	CC[C]=O + NCC[O]	418
C-O	CCC([O])=O + [CH2]CN	378
C-C	[CH2]OC(=O)CC + [CH2]N	346
C-N	[CH2]COC(=O)CC + [NH2]	364
C-H	[CH2]CC(=O)OCCN + [H]	426
C-H	C[CH]C(=O)OCCN + [H]	392
C-H	CCC(=O)O[CH]CN + [H]	415
C-H	CCC(=O)OC[CH]N + [H]	377
N-H	CCC(=O)OCC[NH] + [H]	423